**Calculated electron affinities of radicals (gas phase, 298.15 K, from a machine-learned potential, ±0.02 eV)**

| radical | anion | electron affinity (eV) |
| --- | --- | --- |
| CSCCC[CH]C(N)=O | CSCCC[CH-]C(N)=O | 1.688 |
| CSCCC[CH]C=O | CSCCC[CH-]C=O | 1.933 |
| CSCCCCC([NH])=O | CSCCCCC([NH-])=O | 2.936 |